**Enthalpies of isomers, calculated (isolated molecules, 298.15 K)**

C8H15NO2S (±0.9 kJ/mol):

isomer: enthalpy above the lowest of these (kJ/mol)
CO/C(CCC(C)=O)=N/CSC: 0.0
CO/C(CCC(C)=O)=N\CSC: 7.2

C10H17N3O (±1 kJ/mol):

CC(C)[C@H]1Nc2n[nH]cc2[C@H]1CCO: 0.0
CC(C)[C@H]1Nc2n[nH]cc2[C@@H]1CCO: 0.2

C10H15NO2 (±2 kJ/mol):

CC(=O)C[C@H]1CCC=C[C@H]1C(N)=O: 0.0
CCC[C@](N)(O)Oc1ccccc1: 31.1
C=C(C)/C=C\OCC(=C)NC(C)=O: 177.1
C=C(C)C(=C)CO/C=C\NC(C)=O: 180.5
C=C/C=C(\C(=O)CC(C)=O)N(C)C: 191.9
C=C[C@H](N/C=C\C(=O)OC)C1CC1: 198.4

C10H15N7O2 (±1.2 kJ/mol):

NC(=O)c1nnn(C(=O)[C@H]2NNCC[C@H]3CC[C@@H]32)n1: 0.0
NC(=O)c1nnn(C(=O)[C@H]2NNCC[C@@H]3CC[C@@H]32)n1: 4.4
NC(=O)c1nnn(C(=O)[C@H]2NNCC[C@H]3CC[C@H]32)n1: 5.8
NC(=O)c1nnn(C(=O)[C@H]2NNCC[C@@H]3CC[C@H]32)n1: 7.5

C2H5ClO3S (±1.4 kJ/mol):

O=S(=O)(O)CCCl: 0.0
CS(=O)(=O)OCCl: 50.7
CS(=O)(=O)[C@H](O)Cl: 57.5

C9H13NOS (±0.9 kJ/mol):

CN(/C=C/c1cccs1)CCO: 0.0
CN(/C=C\c1cccs1)CCO: 18.2

C11H21F3N2OS (±1.2 kJ/mol):

C[C@H]1O[C@@](C)([C@@](C)(CCNN)CC(F)(F)F)CS1: 0.0
C[C@H]1O[C@@](C)([C@](C)(CCNN)CC(F)(F)F)CS1: 4.4
C[C@H]1O[C@](C)([C@@](C)(CCNN)CC(F)(F)F)CS1: 9.6
C[C@H]1O[C@](C)([C@](C)(CCNN)CC(F)(F)F)CS1: 10.5

C12H11NO3 (±1.1 kJ/mol):

C#CCCO/C=C/c1ccc([N+](=O)[O-])cc1: 0.0
C#CCCO/C=C\c1ccc([N+](=O)[O-])cc1: 1.6